**Geometry (calculated, gas phase, Å, at the energy minimum)**

**C=C(C)c1cccc(CCOC)c1, C12H16O**

29
C12H16O
H 1.2552 -0.1973 -0.7779
H -2.1676 -0.5465 -2.1019
H -0.4865 -0.2445 -2.5264
H -2.2721 1.6511 -0.9424
C 2.3873 -0.9374 1.5702
C -0.8160 -0.5993 -0.4370
C -1.4967 1.4366 -1.6892
H 0.3062 -1.8941 3.0372
C -1.2507 -0.0586 -1.7710
H -1.2417 3.8429 -2.6668
H -2.0638 -1.9750 2.4023
H 2.4523 -1.8213 3.5317
O -1.8985 1.8998 -2.9575
C 0.9574 -1.0065 1.1873
H 2.6470 -2.9702 2.2187
H 4.2423 0.0398 1.3584
C 2.8968 -1.9608 2.5456
C -2.1423 3.2863 -2.9444
H -0.5814 1.9510 -1.3689
C 0.0043 -1.5284 2.0663
C 3.1976 0.0104 1.0830
H -2.7941 -1.1530 0.1875
C -1.7493 -1.1076 0.4667
C 0.5247 -0.5594 -0.0653
C -1.3383 -1.5726 1.7092
H 3.9762 -1.8823 2.6525
H -2.9397 3.5405 -2.2393
H 2.8373 0.7819 0.4180
H -2.4457 3.5743 -3.9466

Rotational constants (GHz): 1.512, 0.362, 0.308

**CC(=O)c1cccc(NC(=O)CCO)c1, C11H13NO3**

28
C11H13NO3
H 5.8271 -0.3893 1.0542
H 5.1532 -1.1630 -0.3986
C 1.2627 -0.1022 0.6346
H -3.5291 -0.8862 1.5396
C -2.3830 0.1493 0.0736
N -1.1153 0.0436 0.5663
C -3.4634 0.1268 1.1367
H 1.5179 0.0288 -3.1996
C -4.8122 0.5282 0.5622
C 3.7151 -0.2588 0.9144
H -1.0365 -0.0129 1.5672
H -3.1844 0.7924 1.9571
C 1.4513 -0.0093 -2.1218
C 0.1973 0.0412 -1.5248
H -4.6319 -0.3717 -1.1089
O -2.6414 0.2434 -1.1160
C 5.0777 -0.3090 0.2741
C 2.6095 -0.1050 -1.3613
H -4.7420 1.5305 0.1305
C 0.1051 -0.0042 -0.1307
H -0.6969 0.1184 -2.1183
H 1.2172 -0.1397 1.7157
H 3.5722 -0.1409 -1.8492
C 2.5140 -0.1536 0.0291
H -5.5523 0.5551 1.3592
H 5.2549 0.5908 -0.3147
O 3.5880 -0.3013 2.1218
O -5.2749 -0.4012 -0.3924

Rotational constants (GHz): 1.783, 0.233, 0.208

**CS(=O)(=O)c1c[nH]cc1OCc1nnno1, C7H8N4O4S**

24
C7H8N4O4S
N 1.1512 -0.6564 3.0254
N 1.4901 -0.8005 -3.7324
N 0.2467 0.8880 -4.3305
H -0.0481 -1.4265 -1.0949
H -0.8983 -0.5713 3.6427
C -0.1823 -0.4752 2.8473
H -2.7971 2.0014 -0.2117
C -0.3856 -0.1799 1.5193
O 0.0614 0.6533 -2.9375
C 0.8519 -0.3770 -2.6878
S -1.9412 0.1104 0.8094
H 2.8963 -0.5616 1.7722
C 0.8922 -0.1849 0.8850
H -1.7220 2.4254 1.1560
C 1.8272 -0.4818 1.8413
O -2.0606 -0.6969 -0.3727
C 0.9066 -0.9491 -1.3189
H 1.7160 -1.6771 -1.2779
H -1.0241 1.8887 -0.4130
C -1.8524 1.7904 0.2848
O 1.1442 0.1310 -0.4190
O -2.9149 -0.0009 1.8542
N 1.0596 0.0372 -4.7414
H 1.5832 -0.8868 3.9002

Rotational constants (GHz): 0.871, 0.322, 0.256

**CC(C)(C)[C@@H]1CCCS[C@@H]2S[C@@H]21, C10H18S2**

30
C10H18S2
H -1.1503 1.4068 -0.6163
H 2.8632 -0.3431 2.0827
H 1.8313 2.0033 1.9955
H -0.5188 -0.7363 -2.6976
H -3.0172 -0.8576 -2.9164
S -2.5612 0.0973 1.2702
H 3.3493 0.9006 0.2575
H -3.1796 0.1537 -1.4799
C -2.1476 -1.5490 0.6224
H -2.4058 -2.3507 1.3044
H 0.4342 -1.1670 -0.5197
H -1.3025 0.7967 -3.0408
H 1.2631 -0.8233 2.6014
S -2.5423 -2.0885 -1.0244
C 2.4421 0.6188 -0.2779
C 1.8932 -0.6884 1.7241
C 0.0808 -0.2599 -0.0099
H -0.5346 -1.0563 1.9379
H 2.6678 -0.2662 -0.8762
H 0.1756 1.4319 2.2096
C 1.3224 0.3280 0.7271
H 2.2028 1.4359 -0.9549
C 0.9583 1.6116 1.4714
H 0.3582 1.2678 -1.4867
C -1.1656 0.0333 -2.2697
H 2.0383 -1.6621 1.2521
C -0.9582 -0.7471 0.9932
C -2.5328 -0.5647 -1.9843
C -0.4702 0.6915 -1.0810
H 0.6062 2.3827 0.7860

Rotational constants (GHz): 1.119, 0.529, 0.460

**CC(C)(C)[C@@H]1CCCS[C@H]2S[C@@H]21, C10H18S2**

30
C10H18S2
S 0.5145 -2.5198 2.4795
H -2.2422 1.8108 0.7270
H 0.7262 1.5453 0.5477
S -1.8270 -0.3854 2.3262
C -0.8539 1.0395 -0.7657
C -1.7063 2.1535 -0.1559
C 1.8033 -2.4222 1.1941
C 2.2351 -1.0333 0.6942
C -0.1580 1.6057 -2.0062
H 0.5469 2.3949 -1.7368
H -0.9323 -1.8872 0.6415
C 0.2219 0.6159 0.2611
C 1.3028 -0.3291 -0.3185
H -2.4416 2.5021 -0.8826
C -0.2104 -0.0366 1.5630
H 0.3826 0.8374 -2.5579
H 1.9268 0.2489 -0.9997
H 2.4622 -0.3826 1.5406
C -1.7680 -0.1063 -1.2027
H 1.4776 -3.0244 0.3434
H 0.8207 -1.0994 -0.9269
H -2.4546 0.2554 -1.9698
H 3.1851 -1.2021 0.1821
H -0.9008 2.0354 -2.6792
H 0.4833 0.1868 2.3636
C -0.5980 -1.4640 1.5817
H -1.2059 -0.9338 -1.6374
H 2.6588 -2.9305 1.6394
H -1.0834 3.0043 0.1264
H -2.3655 -0.4792 -0.3724

Rotational constants (GHz): 1.088, 0.577, 0.432

**CP(C)/C=C\C[S@@](C)=O, C6H13OPS**

22
C6H13OPS
C -0.1977 2.5241 -2.1238
H -2.5548 -1.0018 0.0797
H -0.5701 2.0568 -3.0343
S -0.0131 -1.9354 1.7039
H -2.1366 1.2505 -0.5499
H 0.8168 1.6140 1.3911
C 1.2743 -3.1511 1.4048
H 1.9957 -2.7292 0.7075
P 0.3474 1.2275 -0.9397
O 0.6766 -0.6785 2.0813
C -1.5417 -0.7083 -0.1732
C 0.6241 2.2702 0.5449
H 0.6562 3.1470 -2.3886
H 1.4973 2.9001 0.3740
H -0.8603 -2.7412 -0.3621
H 0.8295 -4.0639 1.0120
H 0.4133 -1.4956 -0.5851
H -0.2361 2.9056 0.7611
H -0.9787 3.1589 -1.7019
C -1.2950 0.5619 -0.5189
H 1.7490 -3.3492 2.3622
C -0.4962 -1.7623 -0.0452

Rotational constants (GHz): 2.315, 0.620, 0.564